## Computed electron affinities of radicals (isolated molecules, 298.15 K, machine-learned potential, ±0.03 eV)

radical	anion	electron affinity (eV)
CCOC1([N]C(=O)c2cccnn2)CC1	CCOC1([N-]C(=O)c2cccnn2)CC1	2.925
CCOC1(NCc2cccc(C=N[O])c2B(O)O)CC(CC)C1	CCOC1(NCc2cccc(C=N[O-])c2B(O)O)CC(CC)C1	2.152
CCOC1(NCc2cccc(C=NO)c2B([O])O)CC(CC)C1	CCOC1(NCc2cccc(C=NO)c2B([O-])O)CC(CC)C1	3.540
CCOC1([N]N)CCSC1	CCOC1([N-]N)CCSC1	0.892
CCOC1(N[NH])CCSC1	CCOC1(N[NH-])CCSC1	0.522